Bond strengths, computed (isolated molecules, 298.15 K, ±2 kJ/mol):

**NC(=O)c1ccc(F)s1**

{"bond": "C-N", "radicals_formed": "[NH2] (amino radical) + O=[C]c1ccc(F)s1", "bond_dissociation_enthalpy_kj_per_mol": 405}
{"bond": "C-C", "radicals_formed": "N[C]=O + Fc1cc[c]s1", "bond_dissociation_enthalpy_kj_per_mol": 445}
{"bond": "C-F", "radicals_formed": "NC(=O)c1cc[c]s1 + [F] (fluorine atom)", "bond_dissociation_enthalpy_kj_per_mol": 520}
{"bond": "N-H", "radicals_formed": "[NH]C(=O)c1ccc(F)s1 + [H] (hydrogen atom)", "bond_dissociation_enthalpy_kj_per_mol": 462}
{"bond": "C-H", "radicals_formed": "NC(=O)c1[c]cc(F)s1 + [H] (hydrogen atom)", "bond_dissociation_enthalpy_kj_per_mol": 479}
{"bond": "C-H", "radicals_formed": "NC(=O)c1c[c]c(F)s1 + [H] (hydrogen atom)", "bond_dissociation_enthalpy_kj_per_mol": 493}

**NCc1ccc(-c2ccccc2)s1**

{"bond": "C-N", "radicals_formed": "[NH2] (amino radical) + [CH2]c1ccc(-c2ccccc2)s1", "bond_dissociation_enthalpy_kj_per_mol": 288}
{"bond": "C-C", "radicals_formed": "[CH2]N + [c]1ccc(-c2ccccc2)s1", "bond_dissociation_enthalpy_kj_per_mol": 420}
{"bond": "C-C", "radicals_formed": "NCc1cc[c]s1 + [c]1ccccc1 (phenyl radical)", "bond_dissociation_enthalpy_kj_per_mol": 515}
{"bond": "N-H", "radicals_formed": "[NH]Cc1ccc(-c2ccccc2)s1 + [H] (hydrogen atom)", "bond_dissociation_enthalpy_kj_per_mol": 422}
{"bond": "C-H", "radicals_formed": "N[CH]c1ccc(-c2ccccc2)s1 + [H] (hydrogen atom)", "bond_dissociation_enthalpy_kj_per_mol": 327}
{"bond": "C-H", "radicals_formed": "NCc1[c]cc(-c2ccccc2)s1 + [H] (hydrogen atom)", "bond_dissociation_enthalpy_kj_per_mol": 482}
{"bond": "C-H", "radicals_formed": "NCc1c[c]c(-c2ccccc2)s1 + [H] (hydrogen atom)", "bond_dissociation_enthalpy_kj_per_mol": 480}
{"bond": "C-H", "radicals_formed": "NCc1ccc(-c2[c]cccc2)s1 + [H] (hydrogen atom)", "bond_dissociation_enthalpy_kj_per_mol": 471}
{"bond": "C-H", "radicals_formed": "NCc1ccc(-c2c[c]ccc2)s1 + [H] (hydrogen atom)", "bond_dissociation_enthalpy_kj_per_mol": 471}
{"bond": "C-H", "radicals_formed": "NCc1ccc(-c2cc[c]cc2)s1 + [H] (hydrogen atom)", "bond_dissociation_enthalpy_kj_per_mol": 473}

**NCc1ccc(Br)s1**

{"bond": "C-N", "radicals_formed": "[NH2] (amino radical) + [CH2]c1ccc(Br)s1", "bond_dissociation_enthalpy_kj_per_mol": 293}
{"bond": "C-C", "radicals_formed": "[CH2]N + Brc1cc[c]s1", "bond_dissociation_enthalpy_kj_per_mol": 420}
{"bond": "C-Br", "radicals_formed": "NCc1cc[c]s1 + [Br] (bromine atom)", "bond_dissociation_enthalpy_kj_per_mol": 349}
{"bond": "N-H", "radicals_formed": "[NH]Cc1ccc(Br)s1 + [H] (hydrogen atom)", "bond_dissociation_enthalpy_kj_per_mol": 422}
{"bond": "C-H", "radicals_formed": "N[CH]c1ccc(Br)s1 + [H] (hydrogen atom)", "bond_dissociation_enthalpy_kj_per_mol": 331}
{"bond": "C-H", "radicals_formed": "NCc1[c]cc(Br)s1 + [H] (hydrogen atom)", "bond_dissociation_enthalpy_kj_per_mol": 480}
{"bond": "C-H", "radicals_formed": "NCc1c[c]c(Br)s1 + [H] (hydrogen atom)", "bond_dissociation_enthalpy_kj_per_mol": 488}

**NCc1ccc(C(=O)O)s1**

{"bond": "C-N", "radicals_formed": "[NH2] (amino radical) + [CH2]c1ccc(C(=O)O)s1", "bond_dissociation_enthalpy_kj_per_mol": 292}
{"bond": "C-C", "radicals_formed": "[CH2]N + O=C(O)c1cc[c]s1", "bond_dissociation_enthalpy_kj_per_mol": 419}
{"bond": "C-C", "radicals_formed": "NCc1cc[c]s1 + O=[C]O", "bond_dissociation_enthalpy_kj_per_mol": 465}
{"bond": "C-O", "radicals_formed": "NCc1ccc([C]=O)s1 + [OH] (hydroxyl radical)", "bond_dissociation_enthalpy_kj_per_mol": 450}
{"bond": "N-H", "radicals_formed": "[NH]Cc1ccc(C(=O)O)s1 + [H] (hydrogen atom)", "bond_dissociation_enthalpy_kj_per_mol": 424}
{"bond": "C-H", "radicals_formed": "N[CH]c1ccc(C(=O)O)s1 + [H] (hydrogen atom)", "bond_dissociation_enthalpy_kj_per_mol": 324}
{"bond": "C-H", "radicals_formed": "NCc1[c]cc(C(=O)O)s1 + [H] (hydrogen atom)", "bond_dissociation_enthalpy_kj_per_mol": 484}
{"bond": "C-H", "radicals_formed": "NCc1c[c]c(C(=O)O)s1 + [H] (hydrogen atom)", "bond_dissociation_enthalpy_kj_per_mol": 487}
{"bond": "O-H", "radicals_formed": "NCc1ccc(C([O])=O)s1 + [H] (hydrogen atom)", "bond_dissociation_enthalpy_kj_per_mol": 461}

**NCc1ccc(CN)s1**

{"bond": "C-N", "radicals_formed": "[NH2] (amino radical) + [CH2]c1ccc(CN)s1", "bond_dissociation_enthalpy_kj_per_mol": 294}
{"bond": "C-C", "radicals_formed": "[CH2]N + NCc1cc[c]s1", "bond_dissociation_enthalpy_kj_per_mol": 418}
{"bond": "N-H", "radicals_formed": "[NH]Cc1ccc(CN)s1 + [H] (hydrogen atom)", "bond_dissociation_enthalpy_kj_per_mol": 422}
{"bond": "C-H", "radicals_formed": "N[CH]c1ccc(CN)s1 + [H] (hydrogen atom)", "bond_dissociation_enthalpy_kj_per_mol": 332}
{"bond": "C-H", "radicals_formed": "NCc1[c]cc(CN)s1 + [H] (hydrogen atom)", "bond_dissociation_enthalpy_kj_per_mol": 481}

**NCc1ccc(S)s1**

{"bond": "C-N", "radicals_formed": "[NH2] (amino radical) + [CH2]c1ccc(S)s1", "bond_dissociation_enthalpy_kj_per_mol": 294}
{"bond": "C-C", "radicals_formed": "[CH2]N + Sc1cc[c]s1", "bond_dissociation_enthalpy_kj_per_mol": 417}
{"bond": "C-S", "radicals_formed": "NCc1cc[c]s1 + [SH] (sulfanyl radical)", "bond_dissociation_enthalpy_kj_per_mol": 384}
{"bond": "N-H", "radicals_formed": "[NH]Cc1ccc(S)s1 + [H] (hydrogen atom)", "bond_dissociation_enthalpy_kj_per_mol": 422}
{"bond": "C-H", "radicals_formed": "N[CH]c1ccc(S)s1 + [H] (hydrogen atom)", "bond_dissociation_enthalpy_kj_per_mol": 325}
{"bond": "C-H", "radicals_formed": "NCc1[c]cc(S)s1 + [H] (hydrogen atom)", "bond_dissociation_enthalpy_kj_per_mol": 481}
{"bond": "C-H", "radicals_formed": "NCc1c[c]c(S)s1 + [H] (hydrogen atom)", "bond_dissociation_enthalpy_kj_per_mol": 485}
{"bond": "S-H", "radicals_formed": "NCc1ccc([S])s1 + [H] (hydrogen atom)", "bond_dissociation_enthalpy_kj_per_mol": 308}